## Electron affinities of radicals, computed (isolated molecules, 298.15 K, machine-learned potential, ±0.6 kcal/mol)

| radical | anion | electron affinity (kcal/mol) |
| --- | --- | --- |
| [O]c1ccc2ccc(-c3ccccc3)nc2c1 | [O-]c1ccc2ccc(-c3ccccc3)nc2c1 | 62.7 |